# Bond lengths and angles of CS(=O)(=O)C[C@@H](O)[C@@H](O)Cc1ccccc1, computed (gas phase, atoms numbered as in the SMILES, hydrogens last)

| bond | length (Å) |
| --- | --- |
| C1-S2 | 1.763 |
| S2=O3 | 1.432 |
| S2=O4 | 1.443 |
| S2-C5 | 1.774 |
| C5-C6 | 1.529 |
| C6-O7 | 1.411 |
| C6-C8 | 1.521 |
| C8-O9 | 1.418 |
| C8-C10 | 1.527 |
| C10-C11 | 1.503 |
| C11:C12 | 1.397 |
| C12:C13 | 1.389 |
| C13:C14 | 1.392 |
| C14:C15 | 1.389 |
| C15:C16 | 1.393 |
| C16:C11 | 1.395 |

| angle | value (degrees) |
| --- | --- |
| C1-S2-O3 | 108.3 |
| C1-S2-O4 | 107.8 |
| C1-S2-C5 | 104.3 |
| O3-S2-O4 | 119.1 |
| O3-S2-C5 | 108.8 |
| O4-S2-C5 | 107.5 |
| S2-C5-C6 | 109.4 |
| C5-C6-O7 | 111.6 |
| C5-C6-C8 | 110.3 |
| O7-C6-C8 | 106.6 |
| C6-C8-O9 | 106.6 |
| C6-C8-C10 | 111.0 |
| O9-C8-C10 | 111.8 |
| C8-C10-C11 | 111.1 |